**Car of single atoms of S, S26, computed**

Start (Å):
S (-6.93, 0.06, 0.02); S (-5.00, -0.01, 0.03); S (-2.91, 0.01, -0.07); S (-0.81, -0.04, 0.07); S (1.28, 0.02, 0.17); S (3.28, -0.00, -0.08); S (5.42, -0.10, 0.01); S (6.98, 0.36, 0.02); S (6.96, 2.42, 0.01); S (5.38, 2.77, 0.11); S (3.41, 3.21, -0.01); S (2.51, 4.90, -0.09); S (0.72, 5.68, 0.02); S (-1.23, 5.61, 0.02); S (-3.07, 5.24, -0.06); S (-3.88, 3.31, -0.08); S (-5.73, 2.83, -0.08); S (-6.90, 2.02, -0.05); S (-2.25, -2.04, -0.09); S (-6.12, -2.13, 0.04); S (-5.32, -3.75, -0.04); S (-3.22, -3.77, -0.02); S (6.13, -2.14, 0.05); S (2.23, -2.16, -0.07); S (3.15, -3.83, 0.02); S (5.22, -3.76, -0.08)

Relaxed: S8, S6, 2 S4 and 2 S2
Energy released: 784 kcal/mol, ±2%

Heated to 2200 K, 1.5 ps at each temperature: 3 S4 and 7 S2

---

**Heart of single atoms of Na, Na20**

Start (Å):
Na 0.04 1.92 0.04
Na 0.87 3.82 -0.05
Na 2.51 4.68 -0.03
Na 4.29 4.41 0.05
Na 5.67 3.31 -0.02
Na 6.41 1.49 0.03
Na 5.68 -0.38 -0.02
Na 4.54 -1.91 0.03
Na 3.05 -3.09 -0.11
Na 1.74 -4.44 -0.02
Na 0.40 -5.97 0.03
Na -1.66 -4.49 -0.04
Na -3.11 -3.19 0.11
Na -4.59 -1.81 0.11
Na -5.77 -0.25 -0.08
Na -6.28 1.37 0.03
Na -5.80 3.29 0.07
Na -4.27 4.67 0.00
Na -2.59 4.73 -0.09
Na -0.87 3.64 -0.02

Relaxed: Na20
Energy released: 38.9 eV, ±2%

Heated to 2200 K, 1.5 ps at each temperature: Na7, Na4, Na3, 2 Na2 and 2 Na

---

**Spring of single atoms of Al and O, Al12O13**

Start (Å):
O (2.86, -0.00, -0.01); O (2.30, 1.58, 0.39); Al (0.78, 2.63, 0.69); Al (-0.99, 2.60, 1.17); O (-2.43, 1.54, 1.53); O (-2.84, -0.26, 1.93); O (-2.07, -1.94, 2.21); Al (-0.51, -2.72, 2.71); Al (1.26, -2.58, 2.98); O (2.43, -1.17, 3.51); Al (2.76, 0.46, 3.77); Al (1.92, 2.04, 4.27); Al (0.28, 2.82, 4.56); Al (-1.59, 2.50, 4.93); O (-2.64, 1.03, 5.26); Al (-2.76, -0.77, 5.75); Al (-1.68, -2.15, 6.00); O (-0.10, -2.84, 6.50); O (1.61, -2.25, 6.81); Al (2.69, -0.80, 7.18); O (2.68, 0.95, 7.59); O (1.63, 2.37, 7.97); Al (-0.12, 2.77, 8.26); O (-1.87, 2.08, 8.69); O (-2.81, 0.55, 9.07)

Relaxed: Al7O7 and Al5O6
Energy released: 83.3 eV, ±2%

Relaxed positions (Å):
O (1.18, -0.27, 4.71); O (1.60, 0.14, 2.02); Al (0.21, -0.04, 3.02); Al (-1.50, 1.78, 3.49); O (-3.09, 2.23, 3.00); O (-0.78, 3.04, 4.55); O (-0.38, -1.71, 3.40); Al (0.90, -2.09, 4.80); Al (3.39, -2.55, 4.36); O (3.63, -1.92, 2.78); Al (3.03, -0.35, 2.74); Al (2.27, 1.02, 5.27); Al (0.46, 2.76, 5.79); Al (-4.07, 2.18, 4.41); O (-4.78, 0.63, 4.72); Al (-3.36, -0.23, 5.00); Al (-1.59, -2.00, 4.67); O (-0.45, -2.62, 5.76); O (4.52, -1.86, 5.45); Al (4.40, -0.19, 5.69); O (3.64, 0.60, 4.11); O (-0.68, 2.87, 7.06); Al (-2.01, 2.74, 5.97); O (-3.62, 3.24, 5.68); O (-2.17, 1.02, 5.25)

Heated to 2200 K, 1.5 ps at each temperature: Al12O13